Geometry (calculated, isolated molecules, Å, at the energy minimum):

COc1ccc2ccc(S(C)(=O)=O)nc2c1, C11H11NO3S:

27
COc1ccc2ccc(S(C)(=O)=O)nc2c1 C11H11NO3S
O -0.15 -4.37 1.45
H 3.36 0.94 -1.42
C 1.59 -0.04 -0.64
H -2.11 3.38 -1.29
H -1.61 3.75 0.38
C 0.24 0.15 -0.27
C 1.38 -2.34 -0.00
N -0.52 -0.87 0.21
H 2.28 3.16 -1.62
O -1.92 -3.70 -0.15
H -1.40 1.52 -0.10
C 2.15 -1.32 -0.50
S -1.01 -3.36 0.90
H -1.23 -2.32 2.99
C -0.36 1.43 -0.39
O -0.08 3.74 -1.03
C 1.73 2.30 -1.24
C 0.05 -2.04 0.32
C 0.38 2.48 -0.87
H 3.19 -1.49 -0.77
C -1.44 3.98 -0.68
H 1.76 -3.34 0.15
H -2.61 -3.38 2.55
H -1.61 5.03 -0.86
C 2.32 1.08 -1.13
C -1.92 -2.61 2.20
H -2.46 -1.76 1.80

Rotational constants (GHz): 1.066, 0.259, 0.218

COc1ccc2ccc(SC)nc2c1, C11H11NOS:

25
COc1ccc2ccc(SC)nc2c1 C11H11NOS
H -1.47 -0.10 -1.06
H 1.42 -2.36 -2.68
C -3.84 0.63 -0.60
H 3.95 -0.51 0.95
C -1.14 0.22 -0.09
S 3.37 -1.40 -1.65
C -1.49 1.17 2.11
C 2.21 -1.70 -3.00
O -3.30 1.00 0.66
H 2.80 -2.16 -3.79
H 1.79 -0.76 -3.34
C -0.17 1.00 2.42
C -1.98 0.78 0.85
C 0.23 0.04 0.22
H -3.36 1.19 -1.40
C 2.10 0.22 1.75
H -4.89 0.88 -0.56
C 2.89 -0.33 0.79
N 1.03 -0.52 -0.74
H -2.18 1.61 2.82
H -3.72 -0.44 -0.78
H 2.51 0.51 2.70
C 2.30 -0.69 -0.45
H 0.21 1.30 3.39
C 0.73 0.43 1.49

Rotational constants (GHz): 1.202, 0.359, 0.278

COc1ccc2cccnc2c1, C10H9NO:

21
COc1ccc2cccnc2c1 C10H9NO
C 0.63 -0.04 -0.81
O 2.92 -0.48 -0.15
C 1.29 -0.33 1.50
H 4.36 -0.59 -1.54
H 2.79 -1.20 -2.10
H -0.24 -0.19 2.97
H -4.36 0.66 0.61
C 1.61 -0.28 0.12
H -3.61 0.73 -1.76
C -3.32 0.52 0.37
H -2.66 0.25 2.40
H 2.09 -0.52 2.20
H 3.06 0.56 -1.95
H 0.83 0.00 -1.87
C -2.89 0.55 -0.97
C 3.29 -0.42 -1.52
N -1.64 0.38 -1.36
C -1.04 0.10 0.98
C -0.71 0.15 -0.40
C -2.38 0.29 1.35
C -0.00 -0.15 1.92

Rotational constants (GHz): 2.352, 0.643, 0.507

CS(=O)(=O)c1ccc2ccc(CN)cc2n1, C11H12N2O2S:

28
CS(=O)(=O)c1ccc2ccc(CN)cc2n1 C11H12N2O2S
C -0.81 -1.20 2.40
C 2.62 1.10 -0.09
N 0.46 0.65 -1.10
C -3.05 -1.72 1.34
H -1.86 -0.42 -0.75
H -1.19 -1.67 3.29
C -1.23 -0.50 0.12
S 2.12 1.98 -2.65
C 2.23 0.51 1.08
H 1.69 1.43 -4.85
H 1.10 -0.75 3.22
H 3.60 1.52 -0.24
H -3.59 -1.49 0.42
H 0.38 0.87 -3.76
C 1.45 0.94 -3.91
H -2.95 -2.81 1.39
O 3.56 1.94 -2.74
C 0.08 0.04 0.05
H 2.90 0.45 1.92
H -3.92 -0.30 2.52
C 0.45 -0.68 2.35
H 1.93 -0.03 -3.85
N -3.73 -1.30 2.56
O 1.44 3.24 -2.69
C 1.67 1.14 -1.14
C -1.67 -1.12 1.27
C 0.93 -0.04 1.18
H -4.61 -1.77 2.66

Rotational constants (GHz): 1.231, 0.235, 0.209

CS(=O)(=O)c1ccc2ccc(CO)nc2c1, C11H11NO3S:

27
CS(=O)(=O)c1ccc2ccc(CO)nc2c1 C11H11NO3S
C -0.09 0.17 1.47
H 0.33 -4.16 -1.18
H -0.79 0.75 3.43
C 1.11 -1.86 0.93
S 1.93 -2.49 -1.62
N -0.59 1.75 -0.32
H -2.84 3.81 0.27
O -1.58 3.95 -1.34
O 2.95 -3.23 -0.94
C -1.18 2.52 0.56
C -1.77 3.80 0.04
C 0.59 -0.26 -0.83
H 1.10 -4.30 -2.79
H 0.65 0.06 -1.87
H 0.46 -1.36 2.89
H -1.32 4.64 0.57
O 2.24 -1.69 -2.77
C -0.74 1.03 2.39
H -1.78 2.89 2.61
C -1.28 2.20 1.94
H 1.58 -2.79 1.21
C -0.04 0.57 0.11
C 0.49 -1.06 1.85
H -1.09 3.17 -1.63
C 0.65 -3.62 -2.07
H -0.16 -3.07 -2.52
C 1.15 -1.44 -0.42

Rotational constants (GHz): 1.047, 0.256, 0.216

CS(=O)(=O)c1ccc2ccc(F)nc2c1, C10H8FNO2S:

23
CS(=O)(=O)c1ccc2ccc(F)nc2c1 C10H8FNO2S
C 1.59 -2.61 1.99
C -1.34 2.66 -0.64
C -0.52 1.53 -0.40
C 1.00 -0.75 0.03
H 2.19 -3.49 2.23
C 0.79 1.63 0.14
C -2.98 1.16 -1.45
H -0.97 3.65 -0.40
F -4.20 1.01 -1.96
H 2.55 0.57 0.74
H 0.53 -2.84 2.07
H -0.65 -1.86 -0.77
H 1.87 -1.78 2.64
N -2.29 0.09 -1.26
H -3.26 3.31 -1.37
C -2.58 2.49 -1.16
O 1.48 -3.25 -0.52
C -0.25 -0.89 -0.51
H 1.18 2.61 0.37
S 1.98 -2.20 0.32
O 3.36 -1.81 0.27
C -1.04 0.26 -0.73
C 1.54 0.51 0.35

Rotational constants (GHz): 1.404, 0.287, 0.252